# Acidities of C#Cc1cc2cccc(C(C)C)c2[nH]1 (computed, isolated molecules, 298.15 K, machine-learned potential, ±0.6 kcal/mol)

ion formed: atom | deprotonation enthalpy (kcal/mol)
C#Cc1cc2cccc(C(C)C)c2[n-]1: N | 341.9
[C-]#Cc1cc2cccc(C(C)C)c2[nH]1: C | 364.6